**Calculated enthalpies of isomers (isolated molecules, 298.15 K)**

C14H16O3 (±1.1 kJ/mol):

| isomer | enthalpy above the lowest of these (kJ/mol) |
| --- | --- |
| C=C[C@H](CC(=O)O)O/C=C/Cc1ccccc1 | 7.4 |
| C=C[C@H](CC(=O)O)O/C=C\Cc1ccccc1 | 0.0 |

C13H22ClN4O3PS (±1.4 kJ/mol):

| isomer | enthalpy above the lowest of these (kJ/mol) |
| --- | --- |
| CP(C)[C@H](CCc1nnno1)[C@H]1CC[C@@](O)(Cl)CN(C=O)[C@H]1S | 31.2 |
| CP(C)[C@H](CCc1nnno1)[C@H]1CC[C@](O)(Cl)CN(C=O)[C@H]1S | 24.5 |
| CP(C)[C@H](CCc1nnno1)[C@H]1CC[C@@](O)(Cl)CN(C=O)[C@@H]1S | 18.7 |
| CP(C)[C@H](CCc1nnno1)[C@H]1CC[C@](O)(Cl)CN(C=O)[C@@H]1S | 0.0 |

C5H8BrNO2 (±1.7 kJ/mol):

| isomer | enthalpy above the lowest of these (kJ/mol) |
| --- | --- |
| C=CCC[C@H](Br)[N+](=O)[O-] | 400.6 |
| N#C[C@](O)(Br)CCCO | 133.6 |
| COC(=O)C/C=N/CBr | 128.7 |
| O=C(O)[C@H]1CCN(Br)C1 | 123.8 |
| NC[C@H]1C[C@H](Br)OC1=O | 50.3 |
| NC(=O)[C@H](Br)CCC=O | 44.8 |
| CC(=O)[C@H](Br)CC(N)=O | 13.5 |
| O=C(O)N1CC[C@H](Br)C1 | 0.0 |

C7H12OS (±0.8 kJ/mol):

| isomer | enthalpy above the lowest of these (kJ/mol) |
| --- | --- |
| C1CC[C@H]2SCO[C@@H]2C1 | 4.7 |
| C1CC[C@@H]2OCS[C@@H]2C1 | 0.0 |

C16H23NO2P2 (±1.3 kJ/mol):

| isomer | enthalpy above the lowest of these (kJ/mol) |
| --- | --- |
| CO[C@H]1[C@@H](P(C)C)Cc2ccc3nocc3c2[C@H]1P(C)C | 12.9 |
| CO[C@@H]1[C@@H](P(C)C)Cc2ccc3nocc3c2[C@H]1P(C)C | 4.4 |
| CO[C@H]1[C@@H](P(C)C)Cc2ccc3nocc3c2[C@@H]1P(C)C | 0.1 |
| CO[C@H]1[C@H](P(C)C)Cc2ccc3nocc3c2[C@H]1P(C)C | 0.0 |

C7H6BrClN2O (±2 kJ/mol):

| isomer | enthalpy above the lowest of these (kJ/mol) |
| --- | --- |
| O=C(NBr)Nc1ccc(Cl)cc1 | 80.2 |
| CC(=O)Cc1cc(Cl)nc(Br)n1 | 72.1 |
| CC(=O)Nc1cc(Cl)cc(Br)n1 | 0.0 |

C8H10FN5O4S (±1.2 kJ/mol):

| isomer | enthalpy above the lowest of these (kJ/mol) |
| --- | --- |
| O=[N+]([O-])[C@]1(F)CCC[C@@H]1NS(=O)(=O)c1nccnn1 | 2.4 |
| O=[N+]([O-])[C@]1(F)CCC[C@H]1NS(=O)(=O)c1nccnn1 | 0.0 |

C6H15NOSi2 (±0.8 kJ/mol):

| isomer | enthalpy above the lowest of these (kJ/mol) |
| --- | --- |
| C[Si](C)(C)[C@H]1C(=O)N[C@H]1[SiH3] | 10.6 |
| C[Si](C)(C)[C@H]1C(=O)N[C@@H]1[SiH3] | 0.0 |